Enthalpies of isomers (computed, gas phase, 298.15 K, from a machine-learned potential, ±0.9 kJ/mol)

C7H11NO2

isomer: relative enthalpy (kJ/mol)
N#C[C@H]1CCC[C@H](CO)O1: 0
N#C[C@H]1CCC[C@@H](CO)O1: 2

C10H19NS2

C1CSCC[C@H]2CSNCC[C@H]2C1: 0
C1CSCC[C@H]2CSNCC[C@@H]2C1: 5